# Conformers of CN(C)/C=C/C=N/C(F)F (calculated, gas phase, atoms numbered as in the SMILES, hydrogens last, ±0.4 kJ/mol)

conformer: shape | ΔE (kJ/mol)
1: C1-N2-C4-C5 8°; C4-C5-C6-N7 180°; C6-N7-C8-F9 -128° | 0.00
2: C1-N2-C4-C5 160°; C4-C5-C6-N7 -6°; C6-N7-C8-F9 -127° | 6.54
3: C1-N2-C4-C5 -162°; C4-C5-C6-N7 1°; C6-N7-C8-F9 -10° | 6.78